Computed reaction enthalpies from bond strengths (isolated molecules, 298.15 K, bond dissociation enthalpies in kcal/mol, machine-learned potential, ±0.5 kcal/mol)

C1Cc2nonc2C1 + ClCl -> ClC1Cc2nonc2C1 + Cl: ΔH -28.8 kcal/mol
  broken: C-H in C1Cc2nonc2C1 97.5, Cl-Cl in ClCl 57.8
  formed: C-Cl in ClC1Cc2nonc2C1 81.1, H-Cl in Cl 103.0